Conformers (calculated, gas phase, atoms numbered as in the SMILES, hydrogens last, from a machine-learned potential, ±0.4 kJ/mol)

C#C[C@@H]1COC(=O)[C@H]1C#C:

| conformer | shape | relative energy (kJ/mol) |
| --- | --- | --- |
| 1 | differs in other angles | 0.00 |
| 2 | differs in other angles | 2.05 |

C#C[C@@H]1COC(=O)[C@H]1C#CC:

| conformer | shape | relative energy (kJ/mol) |
| --- | --- | --- |
| 1 | differs in other angles | 0.00 |
| 2 | differs in other angles | 2.00 |